## Acidities, calculated (gas phase, 298.15 K, ±0.02 eV)

### C=COC(C=CC(C)=O)CO

{"ion_formed": "C=COC(C=CC([CH2-])=O)CO", "atom": "C", "deprotonation_enthalpy_ev": 15.128}
{"ion_formed": "C=COC(C=CC(C)=O)C[O-]", "atom": "O", "deprotonation_enthalpy_ev": 15.654}

### C=COC(C=CC(C)=O)S(C)=O

{"ion_formed": "C=CO[C-](C=CC(C)=O)S(C)=O", "atom": "C", "deprotonation_enthalpy_ev": 14.615}
{"ion_formed": "C=COC(C=CC([CH2-])=O)S(C)=O", "atom": "C", "deprotonation_enthalpy_ev": 15.385}